**Calculated enthalpies of isomers (gas phase, 298.15 K)**

**C9H14O (±0.8 kJ/mol)**

| isomer | enthalpy above the lowest of these (kJ/mol) |
| --- | --- |
| C=CC[C@H]1C[C@@H]1/C=C/CO | 0 |
| C=CC[C@H]1C[C@H]1/C=C/CO | 5 |
| C=CC[C@H]1C[C@@H]1/C=C\CO | 5 |
| C=CC[C@H]1C[C@H]1/C=C\CO | 8 |

**C14H19F2N3O4S (±1.4 kJ/mol)**

| isomer | enthalpy above the lowest of these (kJ/mol) |
| --- | --- |
| O=C(OCCO)[C@H]1C[C@H](OCc2nnsn2)C[C@@H]2C[C@@H](F)C[C@]21F | 0 |
| O=C(OCCO)[C@H]1C[C@H](OCc2nnsn2)C[C@H]2C[C@@H](F)C[C@]21F | 0 |
| O=C(OCCO)[C@H]1C[C@H](OCc2nnsn2)C[C@H]2C[C@H](F)C[C@]21F | 4 |
| O=C(OCCO)[C@H]1C[C@H](OCc2nnsn2)C[C@@H]2C[C@@H](F)C[C@@]21F | 12 |

**C11H11F3O2 (±3 kJ/mol)**

| isomer | enthalpy above the lowest of these (kJ/mol) |
| --- | --- |
| CC(=O)Oc1cccc(CCC(F)(F)F)c1 | 0 |
| CC(=O)OCCc1cccc(C(F)(F)F)c1 | 7 |
| CCCOC(=O)c1cccc(C(F)(F)F)c1 | 9 |
| CCc1cccc(C(=O)OCC(F)(F)F)c1 | 11 |
| COC(=O)CCc1cccc(C(F)(F)F)c1 | 17 |
| O=CC[C@H](COC(F)(F)F)c1ccccc1 | 79 |
| O=C[C@H](CO)Cc1ccc(C(F)(F)F)cc1 | 79 |
| O=CC[C@H](CO)c1ccc(C(F)(F)F)cc1 | 84 |
| O=C[C@H](CCO)c1ccc(C(F)(F)F)cc1 | 85 |
| O=CC[C@H](CC(F)(F)F)Oc1ccccc1 | 101 |
| OCCc1cccc(/C=C\OC(F)(F)F)c1 | 116 |
| FC(F)(F)c1ccc(COC[C@H]2CO2)cc1 | 219 |

**C12H12N2O2 (±1.1 kJ/mol)**

| isomer | enthalpy above the lowest of these (kJ/mol) |
| --- | --- |
| OCCc1cccc(/C=N/c2ncco2)c1 | 0 |
| OCCc1cccc(/C=N\c2ncco2)c1 | 25 |

**C5H6F2O (±0.8 kJ/mol)**

| isomer | enthalpy above the lowest of these (kJ/mol) |
| --- | --- |
| O=C[C@H]1C[C@@H]1C(F)F | 0 |
| O=C[C@H]1C[C@H]1C(F)F | 5 |

**C4H8ClNO (±0.7 kJ/mol)**

| isomer | enthalpy above the lowest of these (kJ/mol) |
| --- | --- |
| N[C@H]1CO[C@@H](Cl)C1 | 0 |
| N[C@H]1CO[C@H](Cl)C1 | 3 |